# Tautomeric equilibria (computed, gas phase, 298.15 K, ±0.016 eV)

tautomer A	tautomer B	ΔH (A to B) (eV)	ΔG (A to B) (eV)
CCN=C(O)OCN	CCNC(=O)OCN	-0.830	-0.847
CC(N)CC=CO	CC(N)CCC=O	-0.380	-0.361
NC(O)=CSCCO	NC(=O)CSCCO	-0.908	-0.889
N=C(O)CSCCO	NC(=O)CSCCO	-0.596	-0.566
OCC1=C(O)OC(Br)C1	O=C1OC(Br)CC1CO	-1.018	-0.995
CSC1NC1=[N+]([O-])O	CSC1NC1[N+](=O)[O-]	-1.368	-1.334
C=C(O)c1cccc(CO)c1C(=N)O	CC(=O)c1cccc(CO)c1C(N)=O	-0.978	-1.034
CC(=O)c1cccc(CO)c1C(=N)O	CC(=O)c1cccc(CO)c1C(N)=O	-0.511	-0.541
C=C(O)c1cccc(CO)c1C(N)=O	CC(=O)c1cccc(CO)c1C(N)=O	-0.480	-0.503